**Bond lengths and angles (computed, isolated molecules, atoms numbered as in the SMILES, hydrogens last)**

CO[C@@H]1C(=O)NC(=O)[C@H]1Cc1ccccc1

bond: length (Å)
C1-O2: 1.422
O2-C3: 1.396
C3-C4: 1.531
C4=O5: 1.204
C4-N6: 1.385
N6-C7: 1.385
C7=O8: 1.204
C7-C9: 1.520
C9-C10: 1.529
C10-C11: 1.505
C11:C12: 1.395
C12:C13: 1.391
C13:C14: 1.390
C14:C15: 1.391
C15:C16: 1.391
C9-C3: 1.524
C16:C11: 1.396
C1-H17: 1.085
C1-H18: 1.094
C1-H19: 1.088
C3-H20: 1.099
N6-H21: 1.008
C9-H22: 1.094
C10-H23: 1.090
C10-H24: 1.090
C12-H25: 1.083
C13-H26: 1.081
C14-H27: 1.081
C15-H28: 1.081
C16-H29: 1.082

angle: value (degrees)
C1-O2-C3: 113.2
O2-C3-C4: 114.3
O2-C3-C9: 110.7
C4-C3-C9: 104.1
C3-C4-O5: 128.2
C3-C4-N6: 106.3
O5-C4-N6: 125.5
C4-N6-C7: 114.1
N6-C7-O8: 125.0
N6-C7-C9: 107.1
O8-C7-C9: 127.8
C7-C9-C10: 113.8
C7-C9-C3: 104.1
C10-C9-C3: 117.0

Cc1ccc(C=C=CCl)cc1

bond: length (Å)
C1-C2: 1.502
C2:C3: 1.393
C3:C4: 1.390
C4:C5: 1.395
C5-C6: 1.468
C6=C7: 1.313
C7=C8: 1.302
C8-Cl9: 1.740
C5:C10: 1.397
C10:C11: 1.386
C11:C2: 1.397
C1-H12: 1.091
C1-H13: 1.088
C1-H14: 1.088
C3-H15: 1.082
C4-H16: 1.082
C6-H17: 1.085
C8-H18: 1.079
C10-H19: 1.082
C11-H20: 1.082

angle: value (degrees)
C1-C2-C3: 120.9
C1-C2-C11: 120.9
C3-C2-C11: 118.1
C2-C3-C4: 120.9
C3-C4-C5: 120.7
C4-C5-C6: 119.4
C4-C5-C10: 118.6
C6-C5-C10: 122.0
C5-C6-C7: 125.2
C6-C7-C8: 179.5
C7-C8-Cl9: 122.3
C5-C10-C11: 120.4
C10-C11-C2: 121.2

C=CO[C@@H](/C=C\C(=O)O)c1ccc(C#N)cc1

bond: length (Å)
C1=C2: 1.332
C2-O3: 1.361
O3-C4: 1.424
C4-C5: 1.500
C5=C6: 1.336
C6-C7: 1.475
C7=O8: 1.208
C7-O9: 1.346
C4-C10: 1.517
C10:C11: 1.393
C11:C12: 1.387
C12:C13: 1.396
C13-C14: 1.435
C14#N15: 1.158
C13:C16: 1.396
C16:C17: 1.387
C17:C10: 1.394
C1-H18: 1.078
C1-H19: 1.078
C2-H20: 1.080
C4-H21: 1.089
C5-H22: 1.084
C6-H23: 1.080
O9-H24: 0.966
C11-H25: 1.081
C12-H26: 1.080
C16-H27: 1.080
C17-H28: 1.081

angle: value (degrees)
C1-C2-O3: 128.0
C2-O3-C4: 116.4
O3-C4-C5: 104.6
O3-C4-C10: 111.8
C5-C4-C10: 109.7
C4-C5-C6: 127.8
C5-C6-C7: 124.5
C6-C7-O8: 126.9
C6-C7-O9: 110.8
O8-C7-O9: 122.3
C4-C10-C11: 120.1
C4-C10-C17: 120.0
C11-C10-C17: 119.8
C10-C11-C12: 120.3

CP(C)N(C(=O)C[C@@H](NO)[C@@H](N)S(N)(=O)=O)c1cccnn1

bond: length (Å)
C1-P2: 1.827
P2-C3: 1.824
P2-N4: 1.762
N4-C5: 1.385
C5=O6: 1.220
C5-C7: 1.513
C7-C8: 1.527
C8-N9: 1.463
N9-O10: 1.436
C8-C11: 1.539
C11-N12: 1.445
C11-S13: 1.801
S13-N14: 1.636
S13=O15: 1.434
S13=O16: 1.435
N4-C17: 1.420
C17:C18: 1.401
C18:C19: 1.371
C19:C20: 1.397
C20:N21: 1.325
N21:N22: 1.337
N22:C17: 1.324
C1-H23: 1.089
C1-H24: 1.091
C1-H25: 1.088
C3-H26: 1.092
C3-H27: 1.089
C3-H28: 1.087
C7-H29: 1.092
C7-H30: 1.088
C8-H31: 1.090
N9-H32: 1.016
O10-H33: 0.959
C11-H34: 1.088
N12-H35: 1.008
N12-H36: 1.012
N14-H37: 1.009
N14-H38: 1.010
C18-H39: 1.078
C19-H40: 1.080
C20-H41: 1.081

angle: value (degrees)
C1-P2-C3: 100.5
C1-P2-N4: 100.1
C3-P2-N4: 103.4
P2-N4-C5: 121.3
P2-N4-C17: 122.4
C5-N4-C17: 116.3
N4-C5-O6: 121.4
N4-C5-C7: 117.7
O6-C5-C7: 120.9
C5-C7-C8: 111.7
C7-C8-N9: 112.6
C7-C8-C11: 115.3
N9-C8-C11: 108.5
C8-N9-O10: 107.0

Cc1ccc([C@@H](CCO)c2ccccc2)cc1

bond: length (Å)
C1-C2: 1.503
C2:C3: 1.392
C3:C4: 1.393
C4:C5: 1.392
C5-C6: 1.516
C6-C7: 1.532
C7-C8: 1.513
C8-O9: 1.424
C6-C10: 1.516
C10:C11: 1.397
C11:C12: 1.388
C12:C13: 1.392
C13:C14: 1.388
C14:C15: 1.394
C5:C16: 1.396
C16:C17: 1.388
C17:C2: 1.396
C15:C10: 1.393
C1-H18: 1.091
C1-H19: 1.089
C1-H20: 1.089
C3-H21: 1.083
C4-H22: 1.083
C6-H23: 1.091
C7-H24: 1.092
C7-H25: 1.092
C8-H26: 1.093
C8-H27: 1.093
O9-H28: 0.958
C11-H29: 1.083
C12-H30: 1.081
C13-H31: 1.081
C14-H32: 1.081
C15-H33: 1.081
C16-H34: 1.083
C17-H35: 1.083

angle: value (degrees)
C1-C2-C3: 121.1
C1-C2-C17: 120.9
C3-C2-C17: 118.0
C2-C3-C4: 121.0
C3-C4-C5: 120.9
C4-C5-C6: 120.9
C4-C5-C16: 118.2
C6-C5-C16: 120.9
C5-C6-C7: 110.9
C5-C6-C10: 110.5
C7-C6-C10: 113.5
C6-C7-C8: 112.6
C7-C8-O9: 108.0
C6-C10-C11: 118.5

CS[C@@H]1CC(=O)N(CN)C1

bond: length (Å)
C1-S2: 1.800
S2-C3: 1.800
C3-C4: 1.528
C4-C5: 1.519
C5=O6: 1.215
C5-N7: 1.365
N7-C8: 1.454
C8-N9: 1.444
N7-C10: 1.449
C10-C3: 1.534
C1-H11: 1.088
C1-H12: 1.087
C1-H13: 1.088
C3-H14: 1.091
C4-H15: 1.092
C4-H16: 1.087
C8-H17: 1.086
C8-H18: 1.089
N9-H19: 1.010
N9-H20: 1.011
C10-H21: 1.097
C10-H22: 1.089

angle: value (degrees)
C1-S2-C3: 99.1
S2-C3-C4: 116.3
S2-C3-C10: 109.8
C4-C3-C10: 103.7
C3-C4-C5: 104.0
C4-C5-O6: 127.0
C4-C5-N7: 107.9
O6-C5-N7: 125.1
C5-N7-C8: 120.5
C5-N7-C10: 113.0
C8-N7-C10: 122.9
N7-C8-N9: 116.1
N7-C10-C3: 102.7